**Geometry and vibrations, computed (gas phase, Å, at the energy minimum)**

c1nsc(CO[C@]23CSCSC[C@H]2CCO3)n1, C10H14N2O2S3

Vibrational wavenumbers, cm⁻¹: 5, 27, 39, 68, 116, 146, 155, 175, 229, 243, 249, 266, 288, 310, 330, 378, 398, 425, 494, 532, 589, 619, 631, 652, 665, 698, 702, 744, 751, 790, 795, 808, 840, 874, 892, 896, 914, 927, 970, 993, 1007, 1024, 1038, 1074, 1101, 1126, 1133, 1172, 1183, 1194, 1209, 1222, 1231, 1242, 1251, 1255, 1277, 1280, 1302, 1304, 1337, 1340, 1373, 1386, 1391, 1441, 1444, 1475, 1495, 1499, 1506, 1524, 1552, 3040, 3042, 3050, 3058, 3075, 3080, 3086, 3094, 3101, 3124, 3130, 3135, 3139, 3229
Zero-point energy: 636.4 kJ/mol
Entropy at 298.15 K (vibrations below 60 cm^-1 counted as 60): 528.5 J/(mol K)
Rotational constants (GHz): 0.570, 0.249, 0.212

31
c1nsc(CO[C@]23CSCSC[C@H]2CCO3)n1
C 2.0125 0.2289 -4.6348
N 2.9145 -0.3852 -3.9059
S 2.3285 -0.4645 -2.3671
C 0.8838 0.3436 -2.7935
C -0.1852 0.6771 -1.8119
O 0.0883 -0.0798 -0.6468
C -0.7095 0.2312 0.4813
C -0.5556 1.6777 0.9428
S 1.1243 2.3272 0.9215
C 2.0146 0.9333 1.6366
S 1.4995 0.3515 3.2601
C -0.1108 -0.4354 2.9331
C -0.3747 -0.8888 1.5075
C -1.6242 -1.7908 1.4561
C -2.3537 -1.3183 0.2118
O -2.0732 0.0820 0.1702
N 0.8502 0.6589 -4.0619
H 2.1863 0.3895 -5.6877
H -0.1440 1.7491 -1.6061
H -1.1644 0.4343 -2.2259
H -0.9872 1.7792 1.9354
H -1.1333 2.3207 0.2799
H 3.0375 1.2803 1.7760
H 2.0311 0.1110 0.9257
H -0.9117 0.2211 3.2732
H -0.1208 -1.3139 3.5783
H 0.4923 -1.4274 1.1280
H -2.2455 -1.6114 2.3343
H -1.3675 -2.8472 1.4259
H -3.4326 -1.4327 0.2534
H -1.9695 -1.8013 -0.6894

c1nsc(/N=N/[C@H]2CC[C@H]3CSCC[C@@H]3C2)n1, C11H16N4S2

Vibrational wavenumbers, cm⁻¹: 20, 30, 36, 84, 101, 118, 148, 184, 229, 255, 285, 319, 326, 336, 372, 402, 426, 445, 501, 527, 548, 581, 614, 664, 692, 709, 736, 761, 785, 789, 825, 854, 884, 895, 915, 926, 927, 973, 998, 1023, 1052, 1071, 1090, 1105, 1122, 1132, 1137, 1159, 1180, 1198, 1217, 1234, 1245, 1254, 1281, 1300, 1305, 1308, 1314, 1329, 1343, 1348, 1363, 1374, 1380, 1395, 1398, 1404, 1411, 1464, 1473, 1481, 1493, 1494, 1513, 1538, 1570, 2989, 3015, 3017, 3025, 3034, 3034, 3036, 3041, 3049, 3068, 3076, 3083, 3092, 3099, 3108, 3236
Zero-point energy: 710.1 kJ/mol
Entropy at 298.15 K (vibrations below 60 cm^-1 counted as 60): 523.2 J/(mol K)
Rotational constants (GHz): 1.356, 0.131, 0.127

33
c1nsc(/N=N/[C@H]2CC[C@H]3CSCC[C@@H]3C2)n1
C -2.6104 -1.5088 5.7610
N -2.4303 -2.7392 5.3376
S -1.6337 -2.6661 3.8958
C -1.5904 -0.9472 3.9506
N -1.0186 -0.1127 2.9632
N -0.5312 -0.7816 2.0308
C 0.0575 0.0423 0.9798
C 1.4949 -0.3925 0.7500
C 2.1482 0.5391 -0.2758
C 1.1736 1.0411 -1.3605
C 1.9628 1.3327 -2.6317
S 0.9673 1.9924 -3.9812
C -0.2045 0.6218 -4.0541
C -0.8981 0.4067 -2.7195
C 0.0518 0.0252 -1.5855
C -0.7635 -0.1732 -0.2969
N -2.1573 -0.4589 5.0183
H -3.1179 -1.3280 6.6954
H 0.0237 1.0876 1.2968
H 1.4908 -1.4240 0.3924
H 2.0519 -0.3802 1.6868
H 2.9753 0.0108 -0.7550
H 2.5833 1.4012 0.2322
H 0.7129 1.9780 -1.0306
H 2.4555 0.4187 -2.9752
H 2.7408 2.0707 -2.4340
H -0.9232 0.8771 -4.8312
H 0.3248 -0.2798 -4.3704
H -1.4258 1.3241 -2.4468
H -1.6506 -0.3806 -2.8245
H 0.5277 -0.9268 -1.8520
H -1.6115 0.5147 -0.2890
H -1.1757 -1.1846 -0.2768

c1nsc(/N=N/[C@H]2CCNC[C@H]3CCSCCC[C@H]32)n1, C13H21N5S2

Vibrational wavenumbers, cm⁻¹: 18, 27, 44, 80, 92, 111, 115, 149, 184, 196, 212, 218, 235, 264, 272, 320, 327, 354, 373, 408, 426, 431, 450, 471, 532, 539, 577, 587, 615, 643, 663, 704, 710, 736, 752, 773, 795, 814, 837, 870, 890, 893, 899, 912, 927, 948, 973, 1003, 1011, 1035, 1053, 1067, 1094, 1102, 1113, 1126, 1158, 1166, 1170, 1195, 1201, 1205, 1223, 1225, 1247, 1249, 1269, 1292, 1300, 1304, 1306, 1318, 1323, 1331, 1348, 1358, 1371, 1377, 1384, 1391, 1402, 1406, 1410, 1434, 1440, 1475, 1480, 1482, 1489, 1491, 1497, 1506, 1516, 1521, 1539, 1570, 2938, 2972, 3008, 3024, 3033, 3033, 3042, 3043, 3048, 3048, 3067, 3068, 3080, 3083, 3089, 3094, 3095, 3096, 3108, 3232, 3560
Zero-point energy: 909.8 kJ/mol
Entropy at 298.15 K (vibrations below 60 cm^-1 counted as 60): 578.6 J/(mol K)
Rotational constants (GHz): 0.391, 0.174, 0.138

41
c1nsc(/N=N/[C@H]2CCNC[C@H]3CCSCCC[C@H]32)n1
C 2.6012 -5.5252 -1.0742
N 2.7874 -5.3842 0.2184
S 1.9225 -4.0699 0.7127
C 1.3501 -3.7844 -0.8848
N 0.4882 -2.7271 -1.2596
N 0.2011 -2.0151 -0.2776
C -0.6929 -0.9021 -0.6109
C -2.0671 -1.2992 -0.0656
C -3.1075 -0.1752 -0.0367
N -2.9003 0.8272 -1.0744
C -2.0197 1.9169 -0.6652
C -0.5384 1.5968 -0.8359
C 0.2753 2.8757 -0.6093
C 1.7948 2.7045 -0.7387
S 2.7597 2.7906 0.7881
C 2.2083 1.3850 1.7837
C 0.7411 1.4038 2.2307
C -0.1645 0.4179 1.4874
C -0.0517 0.3762 -0.0385
N 1.7991 -4.6514 -1.7478
H 3.0825 -6.3329 -1.6035
H -0.7512 -0.8178 -1.6966
H -2.4236 -2.1133 -0.6983
H -1.9511 -1.7085 0.9402
H -3.1186 0.2936 0.9558
H -4.0910 -0.6206 -0.1820
H -3.7931 1.2132 -1.3419
H -2.2453 2.7807 -1.2928
H -2.2106 2.2198 0.3765
H -0.4063 1.3260 -1.8894
H 0.0374 3.3257 0.3541
H -0.0535 3.5946 -1.3637
H 2.2138 3.5314 -1.3120
H 2.0462 1.7946 -1.2853
H 2.4594 0.4500 1.2807
H 2.8652 1.4551 2.6507
H 0.3594 2.4208 2.1634
H 0.6994 1.1387 3.2889
H 0.0792 -0.5867 1.8419
H -1.1961 0.6040 1.7894
H 1.0112 0.2707 -0.2780

c1nsc(/N=N/[C@H]2CCNC[C@H]3CCSCCC[C@@H]32)n1, C13H21N5S2

Vibrational wavenumbers, cm⁻¹: 28, 32, 42, 77, 82, 112, 122, 162, 172, 217, 219, 233, 243, 251, 285, 325, 339, 359, 368, 388, 426, 433, 460, 483, 496, 531, 542, 576, 585, 648, 664, 700, 706, 732, 742, 786, 801, 833, 850, 876, 879, 892, 909, 922, 927, 940, 976, 996, 1016, 1045, 1057, 1074, 1083, 1096, 1111, 1125, 1132, 1148, 1180, 1187, 1204, 1210, 1222, 1227, 1246, 1269, 1272, 1278, 1291, 1297, 1302, 1305, 1324, 1330, 1338, 1353, 1366, 1382, 1386, 1396, 1399, 1401, 1403, 1411, 1425, 1462, 1469, 1476, 1485, 1489, 1501, 1509, 1519, 1522, 1537, 1565, 2965, 2971, 3006, 3015, 3022, 3034, 3039, 3045, 3046, 3050, 3059, 3061, 3064, 3067, 3074, 3083, 3096, 3099, 3108, 3233, 3564
Zero-point energy: 908.5 kJ/mol
Entropy at 298.15 K (vibrations below 60 cm^-1 counted as 60): 577.5 J/(mol K)
Rotational constants (GHz): 0.405, 0.192, 0.143

41
c1nsc(/N=N/[C@H]2CCNC[C@H]3CCSCCC[C@@H]32)n1
C 3.1581 -2.9722 -4.0208
N 2.7741 -3.9726 -3.2612
S 1.5936 -3.4165 -2.2520
C 1.6912 -1.8374 -2.9287
N 0.9142 -0.7303 -2.5165
N 0.1356 -1.0495 -1.5955
C -0.6857 0.0636 -1.1126
C -2.1391 -0.3868 -1.2567
C -3.0736 0.7923 -1.4914
N -2.6854 1.9245 -0.6630
C -2.5024 1.5854 0.7406
C -1.0298 1.3875 1.1208
C -1.0215 1.1281 2.6343
C 0.2939 0.9028 3.3796
S 0.9833 -0.7803 3.2988
C 2.4391 -0.5874 2.2403
C 2.1850 -0.5116 0.7427
C 1.2675 0.6451 0.3449
C -0.2429 0.3084 0.3464
N 2.5823 -1.7446 -3.8756
H 3.9302 -3.1209 -4.7596
H -0.4898 0.9439 -1.7288
H -2.4299 -0.9500 -0.3691
H -2.2285 -1.0734 -2.0995
H -3.0107 1.1040 -2.5349
H -4.1044 0.4617 -1.3050
H -3.3611 2.6668 -0.7610
H -2.8774 2.4106 1.3484
H -3.0892 0.7030 1.0298
H -0.5458 2.3481 0.9166
H -1.6655 0.2659 2.8346
H -1.5090 1.9855 3.1089
H 1.0690 1.6093 3.0852
H 0.1062 1.0691 4.4399
H 3.0554 -1.4551 2.4764
H 2.9821 0.2959 2.5820
H 1.7672 -1.4578 0.3939
H 3.1559 -0.3958 0.2526
H 1.4614 1.4906 1.0058
H 1.5383 0.9948 -0.6533
H -0.3916 -0.6445 0.8627

c1nsc2c1C[C@H](SC[C@H]1CCOC1)SC2, C11H15NOS3

Vibrational wavenumbers, cm⁻¹: 16, 27, 39, 42, 71, 103, 152, 154, 184, 236, 266, 289, 295, 308, 356, 388, 414, 498, 513, 573, 583, 622, 653, 669, 709, 719, 760, 766, 770, 823, 832, 865, 886, 897, 917, 926, 972, 984, 992, 1001, 1042, 1092, 1095, 1136, 1143, 1166, 1191, 1194, 1203, 1212, 1224, 1241, 1253, 1260, 1281, 1284, 1295, 1320, 1328, 1346, 1362, 1388, 1402, 1415, 1452, 1455, 1460, 1477, 1494, 1527, 1539, 1601, 3003, 3017, 3033, 3035, 3042, 3049, 3050, 3075, 3081, 3095, 3096, 3099, 3110, 3118, 3190
Zero-point energy: 653.4 kJ/mol
Entropy at 298.15 K (vibrations below 60 cm^-1 counted as 60): 531.9 J/(mol K)
Rotational constants (GHz): 1.174, 0.175, 0.167

31
c1nsc2c1C[C@H](SC[C@H]1CCOC1)SC2
C -3.7884 -0.9783 -2.8010
N -5.0388 -0.6801 -2.5139
S -5.0504 0.4878 -1.3548
C -3.3520 0.6141 -1.2229
C -2.7771 -0.2740 -2.0953
C -1.3012 -0.4520 -2.2954
C -0.4722 0.1279 -1.1504
S -0.6019 -0.9994 0.2677
C 0.3942 -0.1294 1.5004
C 1.8619 0.0073 1.1507
C 2.6972 0.6426 2.2612
C 4.1000 0.2096 1.8700
O 3.9608 -1.0783 1.2695
C 2.5908 -1.3181 0.9565
S -0.9504 1.8397 -0.7979
C -2.6474 1.5156 -0.2645
H -3.5978 -1.7364 -3.5490
H -1.0671 -1.5141 -2.4000
H -0.9943 0.0422 -3.2193
H 0.5705 0.1941 -1.4588
H -0.0532 0.8495 1.6754
H 0.2791 -0.7253 2.4081
H 1.9705 0.6166 0.2494
H 2.5860 1.7236 2.3188
H 2.4192 0.2094 3.2243
H 4.5338 0.9027 1.1434
H 4.7790 0.1243 2.7167
H 2.5225 -1.7033 -0.0595
H 2.1865 -2.0748 1.6377
H -3.1306 2.4891 -0.1968
H -2.6291 1.0674 0.7299

c1nsc2c1CCCNCN2, C7H11N3S

Vibrational wavenumbers, cm⁻¹: 88, 123, 169, 212, 228, 302, 347, 370, 408, 485, 513, 552, 558, 634, 641, 709, 718, 771, 782, 825, 876, 909, 932, 957, 965, 1030, 1075, 1089, 1132, 1181, 1200, 1249, 1256, 1271, 1314, 1336, 1355, 1379, 1388, 1404, 1407, 1454, 1483, 1490, 1496, 1498, 1516, 1520, 1609, 3017, 3021, 3032, 3041, 3065, 3083, 3091, 3092, 3184, 3542, 3568
Zero-point energy: 484.1 kJ/mol
Entropy at 298.15 K (vibrations below 60 cm^-1 counted as 60): 397.5 J/(mol K)
Rotational constants (GHz): 1.658, 0.849, 0.639

22
c1nsc2c1CCCNCN2
C -0.9793 -1.1631 -2.1627
N -2.2816 -1.3766 -2.1238
S -2.9354 -0.4083 -0.9613
C -1.4561 0.3533 -0.5275
C -0.4442 -0.1860 -1.2870
C 0.9815 0.2509 -1.1910
C 1.7922 -0.5194 -0.1459
C 1.1149 -0.6262 1.2181
N 0.6424 0.6326 1.7846
C -0.7575 0.9087 1.7532
N -1.3201 1.3445 0.4504
H -0.3928 -1.7225 -2.8801
H 0.9829 1.3128 -0.9368
H 1.4641 0.1528 -2.1641
H 1.9933 -1.5332 -0.4998
H 2.7634 -0.0313 -0.0301
H 0.2589 -1.2987 1.1510
H 1.8227 -1.0884 1.9103
H 1.1903 1.4265 1.4890
H -0.9721 1.7261 2.4409
H -1.2753 0.0131 2.1089
H -2.1923 1.8324 0.6037